Bond lengths and angles of O=C(/C=C/F)COC(F)(F)F, calculated (isolated molecules, atoms numbered as in the SMILES, hydrogens last)

| bond | length (Å) |
| --- | --- |
| O1=C2 | 1.214 |
| C2-C3 | 1.473 |
| C3=C4 | 1.331 |
| C4-F5 | 1.327 |
| C2-C6 | 1.517 |
| C6-O7 | 1.430 |
| O7-C8 | 1.341 |
| C8-F9 | 1.318 |
| C8-F10 | 1.336 |
| C8-F11 | 1.336 |

| angle | value (degrees) |
| --- | --- |
| O1-C2-C3 | 123.8 |
| O1-C2-C6 | 117.2 |
| C3-C2-C6 | 119.0 |
| C2-C3-C4 | 118.1 |
| C3-C4-F5 | 121.6 |
| C2-C6-O7 | 110.3 |
| C6-O7-C8 | 114.8 |
| O7-C8-F9 | 108.2 |
| O7-C8-F10 | 112.3 |
| O7-C8-F11 | 112.4 |
| F9-C8-F10 | 108.5 |
| F9-C8-F11 | 108.6 |
| F10-C8-F11 | 106.8 |